Relaxed molecules, calculated positions (Å). Atoms in the order of the SMILES, hydrogens last

C=CC(=O)OCOC:

16
C=CC(=O)OCOC
C -2.71 0.68 -0.74
C -2.03 -0.46 -0.81
C -0.55 -0.56 -0.70
O 0.04 -1.61 -0.75
O 0.03 0.65 -0.54
C 1.47 0.66 -0.42
O 1.87 0.80 0.89
C 1.71 -0.37 1.66
H -3.78 0.69 -0.83
H -2.20 1.62 -0.59
H -2.52 -1.41 -0.96
H 1.86 -0.24 -0.88
H 1.78 1.56 -0.95
H 2.20 -0.18 2.61
H 2.17 -1.23 1.17
H 0.66 -0.59 1.84

OCCC[C@H](CO)c1cccs1:

26
OCCC[C@H](CO)c1cccs1
O 0.51 1.63 -2.02
C -0.34 2.49 -1.27
C -0.59 2.02 0.15
C -1.43 0.75 0.28
C -0.81 -0.52 -0.29
C -1.75 -1.72 -0.12
O -2.06 -2.01 1.23
C 0.55 -0.82 0.27
C 1.70 -1.10 -0.43
C 2.82 -1.35 0.41
C 2.52 -1.25 1.73
S 0.87 -0.85 1.97
H 1.29 1.46 -1.48
H -1.28 2.53 -1.83
H 0.07 3.50 -1.25
H -1.10 2.83 0.68
H 0.37 1.88 0.66
H -2.40 0.90 -0.21
H -1.66 0.58 1.34
H -0.67 -0.39 -1.37
H -1.33 -2.59 -0.61
H -2.70 -1.48 -0.59
H -1.27 -2.36 1.65
H 1.72 -1.13 -1.51
H 3.81 -1.59 0.04
H 3.17 -1.38 2.58